**Isomers of C10H8O4 (calculated, isolated molecules, 298.15 K, from a machine-learned potential, ±0.2 kcal/mol)**

| isomer | enthalpy above the lowest of these (kcal/mol) |
| --- | --- |
| O=C(O)/C=C\c1cccc(C(=O)O)c1 | 4.9 |
| O=C(O)/C=C/c1cccc(C(=O)O)c1 | 0.0 |